Isomers (computed, gas phase, 298.15 K)

C12H16O2S (±0.7 kcal/mol):

isomer,relative enthalpy (kcal/mol)
CSc1cc(C(=O)O)cc(C(C)(C)C)c1,0.0
CS[C@@H](Cc1ccc(C)cc1)OC(C)=O,9.7
Oc1ccccc1S[C@@H]1CCCC[C@@H]1O,11.6
CC(=O)O[C@@H](CC1CCC1)c1cccs1,33.1
CCC/C=C/c1cccc(S(C)(=O)=O)c1,35.9

C9H16 (±0.19 kcal/mol):

isomer,relative enthalpy (kcal/mol)
CC(C)/C=C/C1CCC1,0.0
CC(C)/C=C\C1CCC1,1.4

C10H18 (±0.2 kcal/mol):

isomer,relative enthalpy (kcal/mol)
CC(C)[C@@H]1C=CCC[C@H]1C,0.0
CC(C)[C@@H]1C=CCC[C@@H]1C,1.0

C4H6ClNO2 (±0.18 kcal/mol):

isomer,relative enthalpy (kcal/mol)
O=C(O)[C@@H]1NC[C@@H]1Cl,0.0
O=C(O)[C@@H]1NC[C@H]1Cl,0.3